## Calculated proton affinities (gas phase, 298.15 K, from a machine-learned potential, ±0.02 eV)

### C#Cc1ccc2ccc(O)cc2n1

ion formed: atom | proton affinity (eV)
C#Cc1ccc2ccc(O)cc2[nH+]1: N | 9.962
C#Cc1ccc2ccc([OH2+])cc2n1: O | 7.678

### C#CC(N)C(=O)OCOC(C)=O

C#CC([NH3+])C(=O)OCOC(C)=O: N | 9.535
C#CC(N)C(=[OH+])OCOC(C)=O: O | 9.029
C#CC(N)C(=O)OCOC(C)=[OH+]: O | 8.752

### CC1CCCC(N(C)C)O1

CC1CCCC([NH+](C)C)O1: N | 10.055

### COC(Cl)CNC(C)=O

COC(Cl)CNC(C)=[OH+]: O | 9.460

### C=CCCCN

C=CCCC[NH3+]: N | 9.737

### NCC(N)C(=O)NCBr

NC(C[NH3+])C(=O)NCBr: N | 9.828
NCC(N)C(=[OH+])NCBr: O | 9.740
NCC([NH3+])C(=O)NCBr: N | 9.695